## Conformers (calculated, gas phase, atoms numbered as in the SMILES, hydrogens last, ±0.4 kJ/mol)

### CCCSSCc1ccncc1

| conformer | shape | energy above the lowest (kJ/mol) |
| --- | --- | --- |
| 1 | C1-C2-C3-S4 -179°; C2-C3-S4-S5 61°; C3-S4-S5-C6 90°; S4-S5-C6-C7 -61°; S5-C6-C7-C8 105° | 0.0 |
| 2 | C1-C2-C3-S4 -63°; C2-C3-S4-S5 -58°; C3-S4-S5-C6 -90°; S4-S5-C6-C7 61°; S5-C6-C7-C8 72° | 0.9 |
| 3 | C1-C2-C3-S4 178°; C2-C3-S4-S5 -179°; C3-S4-S5-C6 91°; S4-S5-C6-C7 -59°; S5-C6-C7-C8 101° | 2.0 |
| 4 | C1-C2-C3-S4 -68°; C2-C3-S4-S5 178°; C3-S4-S5-C6 91°; S4-S5-C6-C7 -60°; S5-C6-C7-C8 102° | 4.7 |
| 5 | C1-C2-C3-S4 64°; C2-C3-S4-S5 89°; C3-S4-S5-C6 -105°; S4-S5-C6-C7 69°; S5-C6-C7-C8 -109° | 4.7 |

### CCSSCB(O)O

| conformer | shape | energy above the lowest (kJ/mol) |
| --- | --- | --- |
| 1 | C1-C2-S3-S4 -67°; C2-S3-S4-C5 -85°; S3-S4-C5-B6 -152°; S4-C5-B6-O7 28°; C5-B6-O7-H16 -2° | 0.0 |
| 2 | C1-C2-S3-S4 -177°; C2-S3-S4-C5 -85°; S3-S4-C5-B6 -154°; S4-C5-B6-O7 -152°; C5-B6-O7-H16 -177° | 2.3 |

### CCSSCC(=O)OC

| conformer | shape | energy above the lowest (kJ/mol) |
| --- | --- | --- |
| 1 | C1-C2-S3-S4 60°; C2-S3-S4-C5 86°; S3-S4-C5-C6 -86°; S4-C5-C6-O7 90°; C5-C6-O8-C9 176° | 0.0 |
| 2 | C1-C2-S3-S4 58°; C2-S3-S4-C5 94°; S3-S4-C5-C6 -74°; S4-C5-C6-O7 -8°; C5-C6-O8-C9 179° | 1.5 |
| 3 | C1-C2-S3-S4 173°; C2-S3-S4-C5 89°; S3-S4-C5-C6 -82°; S4-C5-C6-O7 92°; C5-C6-O8-C9 176° | 2.3 |
| 4 | C1-C2-S3-S4 62°; C2-S3-S4-C5 -88°; S3-S4-C5-C6 -34°; S4-C5-C6-O7 115°; C5-C6-O8-C9 177° | 3.3 |
| 5 | C1-C2-S3-S4 -63°; C2-S3-S4-C5 -75°; S3-S4-C5-C6 -35°; S4-C5-C6-O7 109°; C5-C6-O8-C9 176° | 3.9 |